Calculated conformers (isolated molecules, atoms numbered as in the SMILES, hydrogens last, ±0.4 kJ/mol)

COCCC(=O)[C@H](O)C=O:

conformer	shape	ΔE (kJ/mol)
1	C1-O2-C3-C4 -176°; O2-C3-C4-C5 45°; C3-C4-C5-O6 -121°; C4-C5-C7-O8 27°; C5-C7-O8-H19 -131°; hydrogen bond O8-H···O10 2.03 Å	0.0
2	C1-O2-C3-C4 178°; O2-C3-C4-C5 -60°; C3-C4-C5-O6 -74°; C4-C5-C7-O8 -174°; C5-C7-O8-H19 -2°; hydrogen bond O8-H···O6 1.99 Å	3.3
3	C1-O2-C3-C4 -177°; O2-C3-C4-C5 59°; C3-C4-C5-O6 58°; C4-C5-C7-O8 178°; C5-C7-O8-H19 1°; hydrogen bond O8-H···O6 1.98 Å	3.9
4	C1-O2-C3-C4 -180°; O2-C3-C4-C5 53°; C3-C4-C5-O6 -134°; C4-C5-C7-O8 -177°; C5-C7-O8-H19 -2°; hydrogen bond O8-H···O6 1.96 Å	4.3
5	C1-O2-C3-C4 -180°; O2-C3-C4-C5 -49°; C3-C4-C5-O6 118°; C4-C5-C7-O8 -10°; C5-C7-O8-H19 -128°; hydrogen bond O8-H···O10 2.00 Å	8.7

CC(=O)c1cc2ccc(CN)cc2o1:

conformer	shape	ΔE (kJ/mol)
1	C1-C2-C4-C5 179°; C8-C9-C10-N11 -47°; C9-C10-N11-H23 176°	0.0
2	C1-C2-C4-C5 180°; C8-C9-C10-N11 -81°; C9-C10-N11-H23 -57°	0.4
3	C1-C2-C4-C5 0°; C8-C9-C10-N11 -48°; C9-C10-N11-H23 176°	5.1
4	C1-C2-C4-C5 0°; C8-C9-C10-N11 -89°; C9-C10-N11-H23 -58°	6.0

N#CCC(=O)SCS:

conformer	shape	ΔE (kJ/mol)
1	C2-C3-C4-O5 -89°; C3-C4-S6-C7 -178°; C4-S6-C7-S8 -77°; S6-C7-S8-H13 74°	0.0
2	C2-C3-C4-O5 -78°; C3-C4-S6-C7 -177°; C4-S6-C7-S8 76°; S6-C7-S8-H13 -73°	0.3
3	C2-C3-C4-O5 87°; C3-C4-S6-C7 175°; C4-S6-C7-S8 -180°; S6-C7-S8-H13 69°	6.2
4	C2-C3-C4-O5 0°; C3-C4-S6-C7 180°; C4-S6-C7-S8 179°; S6-C7-S8-H13 70°	6.2
5	C2-C3-C4-O5 -1°; C3-C4-S6-C7 180°; C4-S6-C7-S8 -180°; S6-C7-S8-H13 180°	15.3